Relaxed molecules: calculated positions (Å); atoms in no particular order

atom	x (Å)	y (Å)	z (Å)
C1	0.224	-0.691	-0.344
H2	-0.119	-2.415	0.936
H3	2.931	-1.112	-1.172
O4	-1.895	2.241	1.414
H5	1.765	0.685	0.199
O6	-1.705	-2.062	-0.348
C7	3.308	-2.115	0.620
H8	4.105	-2.720	0.213
C9	1.533	-0.370	0.364
C10	-1.618	2.362	0.252
H11	3.064	-2.253	1.666
H12	0.142	-2.852	-0.764
O13	-3.273	-0.458	-0.469
C14	-0.973	0.104	0.128
C15	-2.146	-0.787	-0.258
H16	-0.975	0.224	1.214
H17	-2.618	3.410	-1.284
C18	2.658	-1.225	-0.128
C19	-1.809	3.592	-0.578
H20	-2.064	4.425	0.067
C21	-0.285	-2.109	-0.099
H22	0.330	-0.534	-1.422
H23	1.404	-0.512	1.441
H24	-0.909	3.806	-1.149
O25	-1.070	1.367	-0.497

Bonds of each atom but hydrogen, with their lengths:
C1: C9 1.522, C14 1.512, C21 1.526, H22 1.095
O4: C10 1.201
O6: C15 1.352, C21 1.442
C7: H8 1.080, H11 1.083, C18 1.332
C9: C1 1.522, H5 1.093, C18 1.496, H23 1.094
C10: O4 1.201, C19 1.496, O25 1.361
O13: C15 1.193
C14: C1 1.512, C15 1.523, H16 1.093, O25 1.413
C15: O6 1.352, O13 1.193, C14 1.523
C18: H3 1.085, C7 1.332, C9 1.496
C19: C10 1.496, H17 1.089, H20 1.084, H24 1.087
C21: C1 1.526, H2 1.092, O6 1.442, H12 1.085
O25: C10 1.361, C14 1.413

Double bonds: O4=C10, C7=C18, O13=C15

SMILES: C=CC[C@H]1COC(=O)[C@@H]1OC(C)=O

Atoms in the order of the SMILES: C7, C18, C9, C1, C21, O6, C15, O13, C14, O25, C10, C19, O4

---

atom	x (Å)	y (Å)	z (Å)
C1	1.129	1.670	-2.686
H2	-0.061	-1.235	-1.216
H3	1.007	-1.765	0.109
H4	-2.118	-0.066	2.130
C5	1.136	1.116	-1.615
C6	0.071	0.899	0.676
H7	-2.448	-1.227	0.826
C8	-0.529	-0.297	0.731
H9	-0.102	1.853	1.153
H10	2.130	0.408	0.090
Cl11	-1.176	-2.187	2.538
C12	-1.685	-0.824	1.486
H13	1.127	2.160	-3.627
C14	0.397	-0.948	-0.272
C15	1.123	0.445	-0.324

Bonds of each atom but hydrogen, with their lengths:
C1: C5 1.206, H13 1.061
C5: C1 1.206, C15 1.455
C6: C8 1.339, H9 1.081, C15 1.521
C8: C6 1.339, C12 1.478, C14 1.512
Cl11: C12 1.795
C12: H4 1.085, H7 1.086, C8 1.478, Cl11 1.795
C14: H2 1.088, H3 1.088, C8 1.512, C15 1.572
C15: C5 1.455, C6 1.521, H10 1.089, C14 1.572

Double bond: C6=C8
Triple bond: C1#C5

SMILES: C#C[C@H]1C=C(CCl)C1

Atoms in the order of the SMILES: C1, C5, C15, C6, C8, C12, Cl11, C14

---

atom	x (Å)	y (Å)	z (Å)
O1	-2.081	-0.194	-2.799
H2	1.853	-0.952	0.553
C3	1.585	1.026	1.288
H4	-4.113	0.222	-2.880
C5	-2.028	-0.575	-1.510
C6	-3.160	0.690	-3.112
H7	-1.137	-2.436	-1.827
H8	-3.072	1.611	-2.542
O9	-2.826	-0.200	-0.687
C10	1.097	-0.164	0.480
H11	-1.715	-2.197	0.612
C12	0.926	0.206	-0.991
H13	1.186	-1.783	-1.753
H14	-3.077	0.886	-4.175
C15	-0.751	-1.876	0.219
C16	0.442	-0.984	-1.811
H17	1.245	2.138	3.975
H18	-0.074	-1.022	2.073
H19	-0.063	-2.720	0.308
H20	0.803	1.786	1.373
C21	-0.880	-1.534	-1.264
H22	2.686	2.692	3.141
H23	0.331	-0.715	-2.859
C24	-0.218	-0.705	1.039
H25	2.830	1.530	4.491
H26	1.871	0.574	-1.397
H27	2.423	1.519	0.782
H28	-0.960	0.096	1.041
C29	2.082	0.679	2.677
C30	2.236	1.833	3.634
O31	2.351	-0.457	3.000
H32	0.207	1.028	-1.076

Bonds of each atom but hydrogen, with their lengths:
O1: C5 1.345, C6 1.430
C3: C10 1.519, H20 1.094, H27 1.096, C29 1.515
C5: O1 1.345, O9 1.206, C21 1.516
C6: O1 1.430, H4 1.087, H8 1.087, H14 1.084
O9: C5 1.206
C10: H2 1.094, C3 1.519, C12 1.526, C24 1.528
C12: C10 1.526, C16 1.524, H26 1.092, H32 1.095
C15: H11 1.089, H19 1.093, C21 1.527, C24 1.526
C16: C12 1.524, H13 1.093, C21 1.533, H23 1.088
C21: C5 1.516, H7 1.094, C15 1.527, C16 1.533
C24: C10 1.528, C15 1.526, H18 1.091, H28 1.092
C29: C3 1.515, C30 1.507, O31 1.211
C30: H17 1.092, H22 1.088, H25 1.086, C29 1.507
O31: C29 1.211

Double bonds: C5=O9, C29=O31

SMILES: COC(=O)[C@@H]1CC[C@H](CC(C)=O)CC1

Atoms in the order of the SMILES: C6, O1, C5, O9, C21, C15, C24, C10, C3, C29, C30, O31, C12, C16

---

atom	x (Å)	y (Å)	z (Å)
C1	0.364	-1.229	-1.262
F2	2.346	-0.053	-2.815
H3	-2.374	2.496	2.494
H4	1.552	1.319	0.698
F5	1.767	-1.311	-4.469
H6	-2.016	0.786	2.741
H7	-1.597	3.672	0.422
H8	0.242	0.883	-1.449
H9	-0.610	-4.114	0.409
C10	-1.376	1.564	0.817
H11	0.952	-3.141	0.588
C12	0.925	0.551	1.141
O13	0.522	-1.325	-2.710
H14	0.068	3.180	0.693
C15	-0.007	-3.271	0.104
H16	-0.723	1.980	2.840
H17	-1.321	0.075	-1.413
H18	-1.382	-2.557	-1.320
H19	-0.897	-0.503	1.018
H20	1.349	-1.256	-0.797
F21	2.578	-2.180	-2.671
H22	-2.325	1.320	0.330
C23	-0.327	0.090	-0.961
H24	2.398	0.002	2.547
C25	-0.422	-2.423	-0.833
C26	-1.638	1.714	2.311
C27	-0.439	0.368	0.541
H28	-0.723	2.822	-0.846
C29	1.774	-1.221	-3.151
H30	0.813	-0.948	2.617
C31	-0.873	2.879	0.232
C32	1.406	-0.170	2.154

Bonds of each atom but hydrogen, with their lengths:
C1: O13 1.460, H20 1.090, C23 1.519, C25 1.492
F2: C29 1.343
F5: C29 1.321
C10: H22 1.094, C26 1.524, C27 1.544, C31 1.525
C12: H4 1.086, C27 1.501, C32 1.333
O13: C1 1.460, C29 1.331
C15: H9 1.080, H11 1.082, C25 1.330
F21: C29 1.340
C23: C1 1.519, H8 1.091, H17 1.092, C27 1.532
C25: C1 1.492, C15 1.330, H18 1.085
C26: H3 1.089, H6 1.090, C10 1.524, H16 1.090
C27: C10 1.544, C12 1.501, H19 1.094, C23 1.532
C29: F2 1.343, F5 1.321, O13 1.331, F21 1.340
C31: H7 1.090, C10 1.525, H14 1.090, H28 1.090
C32: C12 1.333, H24 1.081, H30 1.082

Double bonds: C12=C32, C15=C25

SMILES: C=C[C@H](C[C@@H](C=C)C(C)C)OC(F)(F)F

Atoms in the order of the SMILES: C15, C25, C1, C23, C27, C12, C32, C10, C31, C26, O13, C29, F5, F21, F2

---

atom	x (Å)	y (Å)	z (Å)
C1	-0.965	1.578	0.122
C2	0.200	-0.324	-0.978
C3	1.648	-0.426	-0.829
O4	0.821	-1.599	-0.867
H5	-1.662	1.863	0.907
H6	-0.035	2.125	0.271
N7	-0.089	-0.221	1.468
H8	-1.641	-0.463	0.069
H9	-1.388	1.862	-0.840
N10	-0.190	-2.455	2.235
C11	-0.699	0.087	0.164
H12	-0.204	-0.108	-1.963
N13	-0.165	-1.409	1.801
H14	2.280	-0.291	-1.696
H15	2.090	-0.218	0.136

Bonds of each atom but hydrogen, with their lengths:
C1: H5 1.088, H6 1.089, H9 1.089, C11 1.515
C2: C3 1.459, O4 1.423, C11 1.510, H12 1.086
C3: C2 1.459, O4 1.436, H14 1.081, H15 1.082
O4: C2 1.423, C3 1.436
N7: C11 1.472, N13 1.236
N10: N13 1.133
C11: C1 1.515, C2 1.510, N7 1.472, H8 1.095
N13: N7 1.236, N10 1.133

Double bonds: N7=N13, N10=N13

SMILES: C[C@H](N=[N+]=[N-])[C@H]1CO1

Atoms in the order of the SMILES: C1, C11, N7, N13, N10, C2, C3, O4

---

atom	x (Å)	y (Å)	z (Å)
C1	-1.509	0.110	-2.476
C2	0.442	-0.470	0.708
F3	-1.010	-1.957	-5.310
F4	-2.277	-0.228	-5.088
C5	1.136	0.741	2.708
C6	-0.965	0.324	-1.219
H7	1.589	-0.163	3.101
H8	-2.119	0.870	-2.939
C9	-0.484	-2.072	-2.548
C10	-1.265	-1.087	-3.142
H11	-0.296	-3.000	-3.068
C12	-0.170	-0.652	-0.607
C13	1.227	1.862	3.442
C14	-1.873	-1.350	-4.487
H15	0.036	1.580	1.045
H16	0.925	-1.348	1.125
C17	0.482	0.669	1.423
H18	0.803	2.800	3.116
C19	1.933	1.841	4.733
O20	2.467	0.882	5.234
H21	2.406	2.957	6.151
H22	-1.168	1.257	-0.713
C23	0.052	-1.852	-1.288
F24	-2.944	-2.153	-4.394
H25	0.660	-2.619	-0.826
O26	1.922	3.056	5.321

Bonds of each atom but hydrogen, with their lengths:
C1: C6 1.386, H8 1.079, C10 1.391
C2: C12 1.462, H16 1.085, C17 1.345
F3: C14 1.338
F4: C14 1.335
C5: H7 1.085, C13 1.343, C17 1.444
C6: C1 1.386, C12 1.400, H22 1.081
C9: C10 1.390, H11 1.080, C23 1.387
C10: C1 1.391, C9 1.390, C14 1.499
C12: C2 1.462, C6 1.400, C23 1.398
C13: C5 1.343, H18 1.080, C19 1.472
C14: F3 1.338, F4 1.335, C10 1.499, F24 1.342
C17: C2 1.345, C5 1.444, H15 1.082
C19: C13 1.472, O20 1.207, O26 1.350
O20: C19 1.207
C23: C9 1.387, C12 1.398, H25 1.082
F24: C14 1.342
O26: C19 1.350, H21 0.966

Double bonds: C2=C17, C5=C13, C19=O20
Aromatic bonds: C1:C6, C1:C10, C6:C12, C9:C10, C9:C23, C12:C23

SMILES: O=C(O)/C=C/C=C/c1ccc(C(F)(F)F)cc1

Atoms in the order of the SMILES: O20, C19, O26, C13, C5, C17, C2, C12, C23, C9, C10, C14, F4, F3, F24, C1, C6